## Calculated conformers of CC(C)C(=S)CCCl (isolated molecules, atoms numbered as in the SMILES, hydrogens last, ±0.004 eV)

conformer: shape | energy above the lowest (eV)
1: C1-C2-C4-S5 -126°; C2-C4-C6-C7 143°; C4-C6-C7-Cl8 -69° | 0.000
2: C1-C2-C4-S5 -99°; C2-C4-C6-C7 95°; C4-C6-C7-Cl8 -176° | 0.003